Computed bond dissociation enthalpy by substituent (isolated molecules, 298.15 K, ±0.5 kcal/mol)

substituent,molecule,product,bond dissociation enthalpy (kcal/mol)
H,CSC(=O)Cc1ccncc1,CS[C]=O + [CH2]c1ccncc1,71.0
amino,NCSC(=O)Cc1ccncc1,NCS[C]=O + [CH2]c1ccncc1,71.2
trifluoromethyl,O=C(Cc1ccncc1)SCC(F)(F)F,O=[C]SCC(F)(F)F + [CH2]c1ccncc1,71.4
carboxy,O=C(O)CSC(=O)Cc1ccncc1,O=[C]SCC(=O)O + [CH2]c1ccncc1,71.8
methylthio,CSCSC(=O)Cc1ccncc1,CSCS[C]=O + [CH2]c1ccncc1,72.0
4-methylphenyl,Cc1ccc(CSC(=O)Cc2ccncc2)cc1,Cc1ccc(CS[C]=O)cc1 + [CH2]c1ccncc1,72.1

substituent,molecule,product,bond dissociation enthalpy (kcal/mol)
cyano,N#CCCCB(O)O,N#C[CH]CCB(O)O + [H],92.5
formyl,O=CCCCB(O)O,O=C[CH]CCB(O)O + [H],93.0
carbamoyl,NC(=O)CCCB(O)O,NC(=O)[CH]CCB(O)O + [H],93.5
acetamido,CC(=O)NCCCB(O)O,CC(=O)N[CH]CCB(O)O + [H],95.9
hydroxy,OCCCB(O)O,O[CH]CCB(O)O + [H],96.2
trifluoromethoxy,OB(O)CCCOC(F)(F)F,OB(O)CC[CH]OC(F)(F)F + [H],99.5
H,CCCB(O)O,[CH2]CCB(O)O + [H],100.1

substituent,molecule,product,bond dissociation enthalpy (kcal/mol)
ethyl,CCCNCc1ccccc1,CCCN[CH]c1ccccc1 + [H],80.1
tert-butyl,CC(C)(C)CNCc1ccccc1,CC(C)(C)CN[CH]c1ccccc1 + [H],80.1
methylthio,CSCNCc1ccccc1,CSCN[CH]c1ccccc1 + [H],80.3
benzyl,c1ccc(CCNCc2ccccc2)cc1,[CH](NCCc1ccccc1)c1ccccc1 + [H],80.6
vinyl,C=CCNCc1ccccc1,C=CCN[CH]c1ccccc1 + [H],80.7
dimethylamino,CN(C)CNCc1ccccc1,CN(C)CN[CH]c1ccccc1 + [H],80.8
aminomethyl,NCCNCc1ccccc1,NCCN[CH]c1ccccc1 + [H],81.1
hydroxymethyl,OCCNCc1ccccc1,OCCN[CH]c1ccccc1 + [H],81.2
methylsulfonyl,CS(=O)(=O)CNCc1ccccc1,CS(=O)(=O)CN[CH]c1ccccc1 + [H],81.3
acetamido,CC(=O)NCNCc1ccccc1,CC(=O)NCN[CH]c1ccccc1 + [H],81.3
phenyl,c1ccc(CNCc2ccccc2)cc1,[CH](NCc1ccccc1)c1ccccc1 + [H],81.4
carbamoyl,NC(=O)CNCc1ccccc1,NC(=O)CN[CH]c1ccccc1 + [H],81.7
carboxy,O=C(O)CNCc1ccccc1,O=C(O)CN[CH]c1ccccc1 + [H],81.7
acetoxy,CC(=O)OCNCc1ccccc1,CC(=O)OCN[CH]c1ccccc1 + [H],82.0
acetyl,CC(=O)CNCc1ccccc1,CC(=O)CN[CH]c1ccccc1 + [H],82.3
ethynyl,C#CCNCc1ccccc1,C#CCN[CH]c1ccccc1 + [H],82.3
fluoro,FCNCc1ccccc1,FCN[CH]c1ccccc1 + [H],82.5
trifluoromethyl,FC(F)(F)CNCc1ccccc1,FC(F)(F)CN[CH]c1ccccc1 + [H],82.5
chloro,ClCNCc1ccccc1,ClCN[CH]c1ccccc1 + [H],83.2
nitro,O=[N+]([O-])CNCc1ccccc1,O=[N+]([O-])CN[CH]c1ccccc1 + [H],83.9